## Conformers (computed, gas phase, atoms numbered as in the SMILES, hydrogens last, machine-learned potential, ±0.004 eV)

### C#Cc1cccc(/C=C\CC#N)c1

conformer: shape, energy above the lowest (eV)
- 1: C6-C7-C8-C9 45°; C8-C9-C10-C11 -103°, 0.000
- 2: C6-C7-C8-C9 -139°; C8-C9-C10-C11 -105°, 0.009
- 3: C6-C7-C8-C9 -91°; C8-C9-C10-C11 121°, 0.071

### CCCC(=O)OCC(=O)O

- 1: C1-C2-C3-C4 69°; C2-C3-C4-O5 21°; C3-C4-O6-C7 178°; C4-O6-C7-C8 -74°; O6-C7-C8-O9 -5°, 0.000
- 2: C1-C2-C3-C4 70°; C2-C3-C4-O5 16°; C3-C4-O6-C7 -173°; C4-O6-C7-C8 73°; O6-C7-C8-O9 5°, 0.000
- 3: C1-C2-C3-C4 180°; C2-C3-C4-O5 -1°; C3-C4-O6-C7 -176°; C4-O6-C7-C8 73°; O6-C7-C8-O9 6°, 0.008
- 4: C1-C2-C3-C4 68°; C2-C3-C4-O5 20°; C3-C4-O6-C7 -179°; C4-O6-C7-C8 -70°; O6-C7-C8-O9 169°, 0.040
- 5: C1-C2-C3-C4 179°; C2-C3-C4-O5 -96°; C3-C4-O6-C7 179°; C4-O6-C7-C8 -74°; O6-C7-C8-O9 -5°, 0.041

### C[Si](C)(C)O/C=C/B(O)O

- 1: C1-Si2-O5-C6 -58°; Si2-O5-C6-C7 -180°; C6-C7-B8-O9 0°; C7-B8-O9-H22 180°; C7-B8-O10-H23 0°, 0.000
- 2: C1-Si2-O5-C6 61°; Si2-O5-C6-C7 0°; C6-C7-B8-O9 179°; C7-B8-O9-H22 180°; C7-B8-O10-H23 179°, 0.114
- 3: C1-Si2-O5-C6 -178°; Si2-O5-C6-C7 -177°; C6-C7-B8-O9 0°; C7-B8-O9-H22 -180°; C7-B8-O10-H23 180°, 0.129
- 4: C1-Si2-O5-C6 -61°; Si2-O5-C6-C7 -3°; C6-C7-B8-O9 -11°; C7-B8-O9-H22 -4°; C7-B8-O10-H23 -2°, 0.142